Electron affinities of radicals (computed, isolated molecules, 298.15 K, machine-learned potential, ±0.8 kcal/mol)

radical	anion	electron affinity (kcal/mol)
O=C(NC1C[N]CCc2ccnnc2C1)c1ccc2n[nH]cc2c1	O=C(NC1C[N-]CCc2ccnnc2C1)c1ccc2n[nH]cc2c1	39.2
O=C(NC1CNCCc2ccnnc2C1)c1ccc2c(c1)=C[N]N=2	O=C(NC1CNCCc2ccnnc2C1)c1ccc2n[n-]cc2c1	68.9
O=C([N]C1CNCCc2ccnnc2C1)c1ccc2n[nH]cc2c1	O=C([N-]C1CNCCc2ccnnc2C1)c1ccc2n[nH]cc2c1	74.1